Proton affinities of CS(=O)(=O)c1cccnc1Cc1ccccc1 (calculated, gas phase, 298.15 K, machine-learned potential, ±0.6 kcal/mol)

ion formed: atom; proton affinity (kcal/mol)
CS(=O)(=O)c1ccc[nH+]c1Cc1ccccc1: N; 222.5
CS(=O)(=[OH+])c1cccnc1Cc1ccccc1: O; 201.1